Tautomeric equilibria (computed, isolated molecules, 298.15 K, from a machine-learned potential, ±0.3 kcal/mol):

tautomer A: tautomer B; ΔH (A to B) (kcal/mol); ΔG (A to B) (kcal/mol)
C=C(S)OC(C)=O: CC(=O)OC(C)=S; -7.3; -7.1
C=C(O)OC(C)=S: CC(=O)OC(C)=S; -17.9; -18.7
C=C(O)OC(=C)S: CC(=O)OC(C)=S; -32.2; -32.5
C=C(O)OCC=S: CC(=O)OCC=S; -26.6; -26.8
CC(=O)OC=CS: CC(=O)OCC=S; 2.9; 3.5
C=C(O)OC=CS: CC(=O)OCC=S; -23.0; -23.0